**Geometry (computed, gas phase, Å, at the energy minimum)**

25
C10H10O4S
H -1.2160 1.1483 -0.0465
O -1.6508 3.5046 0.1814
C 0.3705 -0.0516 0.7643
O -1.2407 -1.2066 -0.4938
H 0.9449 -2.1449 -2.5329
H 1.6248 3.2201 2.3838
C 1.9806 1.1068 2.1352
H -1.3278 -3.2656 -0.6603
S -1.4318 -2.4200 -2.8997
C 1.2896 2.2946 1.9385
C -0.3267 1.1367 0.5627
H 2.0457 -1.0017 1.6833
C -0.0697 -1.3346 0.1548
H -2.8212 -2.3484 -1.0194
H -2.0235 4.3932 0.1310
C 0.2993 -2.9246 -2.9257
H 2.8725 1.0943 2.7442
O -0.2138 4.6465 1.4637
C 1.5238 -0.0657 1.5472
C -1.7434 -2.3854 -1.1423
O 0.5512 -2.3658 0.2359
H 0.5468 -3.1035 -3.9692
C -0.5624 3.6045 0.9696
C 0.1388 2.3091 1.1519
H 0.4394 -3.8400 -2.3577
SMILES: CSCOC(=O)c1cccc(C(=O)O)c1

43
C13H20FN7O2
C 0.4507 4.0779 1.2287
H -3.8137 -0.5484 -0.9615
H 2.5240 2.1860 -0.4500
C 2.3954 -1.4573 0.6763
C 0.4456 2.0428 0.1880
H 0.0913 1.4756 2.3875
H -3.1663 -1.4601 1.2521
N 2.9675 -2.9731 -0.7467
C 1.6720 -0.5059 1.5507
C -1.9388 -0.7927 -2.5654
N -3.0271 -0.1756 -0.4501
H -2.9649 -0.5446 -2.8423
N 1.2438 3.2279 2.0813
H -1.4331 -3.8736 -1.6814
N -0.6307 0.0999 -0.6651
C 1.9761 0.9545 1.2600
H -2.4311 0.1154 1.5368
N -1.4885 -2.0709 -0.5807
C -1.7981 -0.7010 -1.0075
H -0.6449 -2.2486 -3.1078
H 2.2294 3.3513 1.8850
H 5.0465 -2.7002 -0.4122
H -1.7368 1.7744 -0.1232
H 1.7775 0.6311 -0.9494
C 4.0185 -2.4574 -0.2184
H 0.9112 5.0505 1.0836
H -1.2714 -0.0956 -3.0648
H -3.0052 -3.0584 -1.6327
H -0.4769 -2.1469 -0.5086
C -1.9259 -2.9058 -1.6980
H -4.1673 0.0157 1.2783
C -3.2096 -0.4051 0.9788
N 1.8860 -2.3063 -0.1526
C -0.7669 1.2871 -0.2430
C 1.8060 1.4111 -0.1942
C 0.8339 1.8875 1.7038
O 3.7515 -1.4928 0.6915
H 1.9081 -0.6965 2.5985
H 0.6123 -0.6926 1.3903
F 3.2088 1.2714 1.8102
H -0.5471 4.1940 1.6563
N -1.6400 -2.1733 -2.9323
O 0.3282 3.4287 -0.0497
SMILES: CN[C@]1(/N=C/[C@]23C[C@](F)(Cc4nnco4)[C@H]2NCO3)CNCN1

43
C13H20FN7O2
O -1.1378 -0.4739 3.0037
H 3.3986 -1.4434 -2.3055
H -0.1366 -1.7801 0.8746
C -2.4330 1.2074 0.3598
N -2.9241 -0.5213 -3.6496
N -2.0819 -0.3353 -2.5434
H -1.7217 2.6026 -1.0664
N -0.5669 1.8512 2.4581
O -3.2543 1.5068 -2.8414
C -0.1827 -0.6862 0.9029
H 2.7282 1.1541 0.1877
H 0.2685 1.7496 1.8908
C -1.6799 1.2863 1.7080
C -0.5304 0.8069 3.5011
H -3.5937 -0.3876 1.3172
H -0.6710 1.1997 -0.8524
C -2.3143 0.8580 -2.1094
H -1.1481 1.0986 4.3455
C 2.5421 -2.2520 1.4637
C -1.3952 -0.1763 1.6406
H 0.4919 0.6091 3.8106
F -3.6073 1.9389 0.3538
H 4.1846 1.1661 -1.4427
H 4.7935 -0.4329 -0.9983
C 3.8921 0.1519 -1.1712
N 3.1078 -0.4774 -2.2455
H -2.6297 -1.0311 -0.0541
H 2.8068 -3.3040 1.5456
H 3.4115 -1.6517 1.7153
N 0.7403 0.0443 0.4351
H 1.1476 -1.2729 -2.2207
H 1.7551 -2.0347 2.1935
C -3.5750 0.5794 -3.7723
H -2.5360 1.3459 2.3883
C 1.8767 -0.6001 -0.2399
H -4.3148 0.8343 -4.5080
N 3.0543 0.2082 0.0433
N 2.1743 -1.9718 0.0819
C -2.6693 -0.3031 0.7524
H 1.2511 0.4796 -1.9975
C 1.7318 -0.4731 -1.7680
C -1.7039 1.5220 -0.9335
H 1.4508 -2.5918 -0.2537
SMILES: CN[C@]1(/N=C/[C@]23C[C@](F)(Cc4nnco4)[C@@H]2NCO3)CNCN1

43
C13H20FN7O2
N -1.9154 -1.9454 0.3853
F 1.8394 -0.5638 0.3439
H -0.9103 -2.0670 0.3397
C -2.5507 -3.2244 0.0320
H -3.1393 1.1341 0.8277
H 4.0210 1.8678 0.0237
H -3.9077 0.0263 -1.2310
C 2.2038 0.7654 0.1654
C -0.0494 2.4356 -2.2233
H 4.1502 0.1758 -0.4867
H -0.6388 -0.0387 1.0271
H -1.3187 -2.1059 -2.2747
H -0.9590 2.1893 -2.7608
H -1.8502 -4.0310 0.2439
H -3.5363 -0.3901 1.6401
H -4.8129 0.5584 0.8725
O -0.3998 2.6909 -0.7968
N 0.9240 1.3279 -2.3346
H -2.9374 -1.5486 -2.7306
C 0.2727 1.6645 -0.1052
C 4.2035 0.5126 1.6069
H 0.9888 1.2449 2.0134
H -3.9141 -3.0980 -1.4572
N -3.6269 -0.5329 -0.4353
H 5.1316 -1.5747 3.7348
H 1.9603 2.4347 -0.9897
H -3.4505 -3.3797 0.6241
O 4.4854 -0.7777 1.9173
N 4.3707 1.3156 2.6018
N 4.7965 0.5214 3.6762
C -2.2872 -1.0287 -0.6924
C -2.3382 -1.9489 -1.9144
N -1.3637 0.0738 -0.9074
C 4.8448 -0.6779 3.2180
C 3.7118 0.8494 0.2485
C 1.4650 1.4575 -0.9980
C -0.6334 0.4622 0.0578
H 0.3958 3.3589 -2.5839
C 1.3050 1.6888 1.0728
H 0.3823 0.4697 -2.3808
C -3.7752 0.2434 0.7901
H 1.7720 2.6544 1.2420
N -2.9099 -3.1900 -1.4025
SMILES: CN[C@]1(/N=C/[C@@]23C[C@](F)(Cc4nnco4)[C@H]2NCO3)CNCN1